Computed bond strengths of Cc1ccc(C(=O)O)s1 (gas phase, 298.15 K, ±0.5 kcal/mol)

bond	radicals formed	bond dissociation enthalpy (kcal/mol)
C-C	methyl radical, [CH3] + O=C(O)c1cc[c]s1	108.5
C-C	Cc1cc[c]s1 + O=[C]O	111.9
C-O	Cc1ccc([C]=O)s1 + hydroxyl radical, [OH]	107.8
C-H	[CH2]c1ccc(C(=O)O)s1 + hydrogen atom, [H]	86.4
C-H	Cc1[c]cc(C(=O)O)s1 + hydrogen atom, [H]	115.7
C-H	Cc1c[c]c(C(=O)O)s1 + hydrogen atom, [H]	116.5
O-H	Cc1ccc(C([O])=O)s1 + hydrogen atom, [H]	110.0